# Conformers, calculated (isolated molecules, atoms numbered as in the SMILES, hydrogens last, machine-learned potential, ±0.1 kcal/mol)

## CC[C@H]1CCCN1CCc1ccnc2ccc(S(N)(=O)=O)cc12

conformer: shape, relative energy (kcal/mol)
1: C1-C2-C3-C4 66°; C6-N7-C8-C9 78°; N7-C8-C9-C10 58°; C8-C9-C10-C11 -105°; C16-C17-S18-N19 -71°, 0.00
2: C1-C2-C3-C4 -178°; C6-N7-C8-C9 96°; N7-C8-C9-C10 -59°; C8-C9-C10-C11 -91°; C16-C17-S18-N19 -68°, 0.34
3: C1-C2-C3-C4 62°; C6-N7-C8-C9 67°; N7-C8-C9-C10 175°; C8-C9-C10-C11 1°; C16-C17-S18-N19 -69°, 1.46
4: C1-C2-C3-C4 -67°; C6-N7-C8-C9 -69°; N7-C8-C9-C10 166°; C8-C9-C10-C11 101°; C16-C17-S18-N19 71°, 1.51
5: C1-C2-C3-C4 65°; C6-N7-C8-C9 -65°; N7-C8-C9-C10 -73°; C8-C9-C10-C11 -74°; C16-C17-S18-N19 -73°, 2.21

## CC[C@H]1CCCN[C@H](OCC(N)=O)[C@@H]1[C@H](NN)[C@@H](O)Br

1: C1-C2-C3-C4 67°; N7-C8-O9-C10 83°; C8-O9-C10-C11 161°; O9-C10-C11-N12 -12°; C10-C11-N12-H37 3°; hydrogen bond N16-H···N7 2.11 Å, 0.00
2: C1-C2-C3-C4 164°; N7-C8-O9-C10 136°; C8-O9-C10-C11 -74°; O9-C10-C11-N12 -176°; C10-C11-N12-H37 9°; hydrogen bond N16-H···N7 2.07 Å, 2.67
3: C1-C2-C3-C4 59°; N7-C8-O9-C10 123°; C8-O9-C10-C11 -73°; O9-C10-C11-N12 -176°; C10-C11-N12-H37 6°, 5.14
4: C1-C2-C3-C4 76°; N7-C8-O9-C10 62°; C8-O9-C10-C11 77°; O9-C10-C11-N12 172°; C10-C11-N12-H37 -174°, 5.66
5: C1-C2-C3-C4 53°; N7-C8-O9-C10 134°; C8-O9-C10-C11 86°; O9-C10-C11-N12 -159°; C10-C11-N12-H37 -176°; hydrogen bond O19-H···O13 1.83 Å, 7.79

## CC[C@H]1CCCN[C@H](OCC(N)=O)[C@@H]1[C@@H](NN)[C@@H](O)Br

1: C1-C2-C3-C4 54°; N7-C8-O9-C10 67°; C8-O9-C10-C11 180°; O9-C10-C11-N12 1°; C10-C11-N12-H37 176°; hydrogen bond N16-H···O9 2.25 Å, 0.00
2: C1-C2-C3-C4 78°; N7-C8-O9-C10 157°; C8-O9-C10-C11 166°; O9-C10-C11-N12 -14°; C10-C11-N12-H37 5°; hydrogen bond O19-H···N7 1.73 Å, 4.90
3: C1-C2-C3-C4 -63°; N7-C8-O9-C10 61°; C8-O9-C10-C11 -104°; O9-C10-C11-N12 -24°; C10-C11-N12-H37 15°; hydrogen bond N16-H···O9 2.11 Å, 5.36
4: C1-C2-C3-C4 57°; N7-C8-O9-C10 62°; C8-O9-C10-C11 168°; O9-C10-C11-N12 -5°; C10-C11-N12-H37 2°; hydrogen bond N16-H···O9 2.29 Å, 6.82
5: C1-C2-C3-C4 50°; N7-C8-O9-C10 177°; C8-O9-C10-C11 -157°; O9-C10-C11-N12 -148°; C10-C11-N12-H37 178°; hydrogen bond O19-H···N7 1.76 Å, 6.95